Geometry, computed (gas phase, Å, at the energy minimum)

30
C11H16N2O
C 0.207 -0.324 -0.975
H 2.719 -0.174 -2.137
H 2.156 0.059 -3.792
H 1.492 -1.053 4.536
H 0.988 -2.188 -3.767
H -3.259 1.269 0.246
N -0.543 0.077 1.700
C 1.894 0.200 -2.744
C -2.294 2.614 1.635
C 0.738 -2.035 -2.718
O 2.533 -1.579 2.296
H -1.648 0.670 -1.410
N 0.974 -0.760 3.730
C -0.981 0.315 -0.635
H 1.959 -1.263 -0.085
H -3.083 0.626 1.875
H 1.529 -2.480 -2.114
H -1.601 2.559 2.472
C 1.018 -0.756 0.072
C 0.600 -0.536 1.374
C 1.473 -1.015 2.503
H -1.844 3.236 0.862
H 0.090 -0.291 3.805
C 0.601 -0.544 -2.414
H -0.199 -0.138 -3.038
C -2.587 1.213 1.102
H -0.189 -2.566 -2.503
H 1.794 1.268 -2.554
H -3.208 3.098 1.974
C -1.327 0.499 0.704

Structure: CCc1cc(C(C)C)cc(C(N)=O)n1